# Electron affinities of radicals (calculated, isolated molecules, 298.15 K, from a machine-learned potential, ±0.02 eV)

radical: anion, electron affinity (eV)
O=C[CH]C(O)O: O=C[CH-]C(O)O, 2.607
[O]C(O)CC=O: O=CCC([O-])O, 2.875
COCNC(=O)[CH]C=O: COCNC(=O)[CH-]C=O, 3.140
COC[N]C(=O)CC=O: COC[N-]C(=O)CC=O, 3.332